## Deprotonation enthalpies of O=CC1CC(O)OC1=O (calculated, gas phase, 298.15 K, from a machine-learned potential, ±0.5 kcal/mol)

ion formed: atom, deprotonation enthalpy (kcal/mol)
O=C[C-]1CC(O)OC1=O: C, 332.3